One bond to hydrogen stretched or pressed, computed positions (Å) and forces (eV/Å, ±0.009). Atoms in the order of the SMILES, hydrogens last

molecule	bond	relaxed length (Å)	length (Å)	force on H, away from its neighbour (eV/Å)	energy above the relaxed shape (eV)
COc1ccc(CC#CNC(C)=O)cc1	C4–H19	1.079	1.186	-2.828	0.168
CC(=O)O/C=C\Cl	C1–H9	1.083	1.301	-4.160	0.553

## COc1ccc(CC#CNC(C)=O)cc1

C1: at (-3.633, -2.891, -1.628); force (-0.045, -0.021, -0.003)
O2: at (-3.357, -1.541, -1.315); force (0.002, -0.001, -0.003)
C3: at (-2.050, -1.169, -1.299); force (-0.070, -0.116, -0.017)
C4: at (-0.983, -2.022, -1.555); force (-0.349, -2.513, -0.561)
C5: at (0.320, -1.523, -1.503); force (0.027, -0.100, -0.022)
C6: at (0.577, -0.194, -1.204); force (-0.042, -0.020, -0.005)
C7: at (1.998, 0.328, -1.191); force (0.010, 0.001, -0.004)
C8: at (2.260, 1.236, -0.075); force (0.012, 0.054, 0.080)
C9: at (2.416, 1.997, 0.848); force (-0.021, -0.070, -0.081)
N10: at (2.570, 2.818, 1.908); force (0.014, 0.035, 0.004)
C11: at (2.001, 2.619, 3.157); force (-0.014, -0.063, -0.038)
C12: at (1.185, 1.367, 3.306); force (0.003, 0.017, -0.003)
O13: at (2.184, 3.429, 4.038); force (0.009, 0.042, 0.040)
C14: at (-0.508, 0.648, -0.945); force (0.041, 0.024, 0.011)
C15: at (-1.805, 0.172, -0.991); force (0.012, -0.006, -0.012)
H16: at (-4.712, -2.993, -1.593); force (0.009, 0.012, 0.002)
H17: at (-3.180, -3.566, -0.899); force (-0.009, 0.005, -0.003)
H18: at (-3.275, -3.147, -2.627); force (-0.005, 0.004, 0.009)
H19: at (-1.159, -3.167, -1.810); force (0.442, 2.727, 0.603)
H20: at (1.145, -2.197, -1.699); force (-0.007, 0.014, 0.002)
H21: at (2.690, -0.515, -1.159); force (-0.002, 0.000, -0.002)
H22: at (2.203, 0.861, -2.123); force (-0.001, 0.001, -0.004)
H23: at (3.108, 3.663, 1.809); force (-0.002, -0.008, 0.006)
H24: at (1.811, 0.491, 3.147); force (-0.002, 0.003, -0.005)
H25: at (0.765, 1.352, 4.305); force (-0.001, -0.004, 0.004)
H26: at (0.392, 1.337, 2.559); force (0.001, -0.003, 0.004)
H27: at (-0.328, 1.686, -0.696); force (-0.001, -0.008, -0.003)
H28: at (-2.647, 0.819, -0.791); force (-0.009, -0.006, 0.000)

## CC(=O)O/C=C\Cl

C1: at (0.915, 1.467, 1.358); force (0.157, 3.589, 0.276)
C2: at (0.102, 1.080, 0.165); force (-0.060, 0.281, -0.103)
O3: at (-0.439, 1.823, -0.604); force (-0.004, -0.060, 0.001)
O4: at (0.051, -0.282, 0.058); force (0.041, -0.001, 0.072)
C5: at (-0.669, -0.791, -0.989); force (-0.012, -0.009, -0.017)
C6: at (-0.777, -2.103, -1.167); force (-0.014, 0.042, -0.012)
Cl7: at (-0.047, -3.258, -0.131); force (0.009, -0.017, 0.009)
H8: at (0.469, 1.040, 2.254); force (-0.011, 0.161, 0.048)
H9: at (0.963, 2.764, 1.448); force (-0.158, -4.146, -0.299)
H10: at (1.918, 1.056, 1.262); force (0.035, 0.164, 0.007)
H11: at (-1.134, -0.073, -1.647); force (0.007, -0.005, 0.006)
H12: at (-1.345, -2.504, -1.989); force (0.012, 0.003, 0.011)